# Torsional energies (calculated, isolated molecules, the rest relaxed at each angle, atoms numbered as in the SMILES, hydrogens last, ±0.4 kJ/mol)

## FC(F)(F)OC1C=COC=C1

C2-O5-C6-C7 angle (degrees): energy (kJ/mol)
0: 16
30: 10
60: 5
90: 1
120: 0
150: 0
180: 5
210: 0
240: 0
270: 1
300: 5
330: 10

## C/C(F)=C/OC(F)(F)F

C2-C4-O5-C6 angle (degrees): energy (kJ/mol)
0: 13
30: 13
60: 13
90: 3
120: 1
150: 0
180: 0
210: 0
240: 1
270: 3
300: 13
330: 13

## O=C(F)Cc1ccncc1

C2-C4-C5-C6 angle (degrees): energy (kJ/mol)
0: 4
30: 2
60: 1
90: 0
120: 1
150: 2
180: 4
210: 2
240: 1
270: 0
300: 1
330: 2

## FCC#CCc1ccncc1

C4-C5-C6-C7 angle (degrees): energy (kJ/mol)
0: 0
30: 0
60: 1
90: 2
120: 2
150: 0
180: 0
210: 0
240: 2
270: 2
300: 1
330: 0